Geometry (calculated, gas phase, Å, at the energy minimum)

41
C16H19N3O2Si
H -4.8106 -2.2523 0.3001
C -1.8314 -1.1359 -0.5373
H -3.1733 1.7558 0.3347
N 0.3737 -0.1320 1.7427
O 3.1596 3.1592 -0.4910
H -2.1355 -3.2700 -0.4071
H -1.6014 -1.3241 2.7767
C 2.7921 1.9339 -0.0575
C 1.6718 1.6766 0.7053
H 0.8044 -1.9120 -3.2012
Si -3.0058 -0.6478 0.8371
H 4.0343 -1.1887 -0.3067
N 2.3036 -0.6660 0.6767
C -3.8842 0.9330 0.4105
O -0.9325 1.7366 1.8778
C -0.6354 -2.7649 -1.8511
C -1.5868 -2.4675 -0.8848
H -4.4193 0.8427 -0.5353
H 0.9749 2.4343 1.0166
C -1.0798 -0.1688 -1.2206
H 5.7060 1.6112 -0.5958
H -2.5430 0.1366 3.1410
C -0.7961 0.5317 2.0084
C -4.2030 -2.0353 1.1796
C -1.9407 -0.3643 2.3834
C 3.6704 0.9284 -0.4457
H -1.2180 0.8840 -0.9980
H -3.6929 -2.9537 1.4726
C 3.3885 -0.3593 -0.0467
H 3.7725 3.0302 -2.4502
N -0.1606 -0.4309 -2.1531
H 4.9319 3.7716 -1.3242
C 0.0507 -1.7159 -2.4491
C 4.2203 2.9635 -1.4588
H 0.3723 -1.1357 1.8236
H -4.8778 -1.7594 1.9911
H -0.4242 -3.7854 -2.1364
H -4.6049 1.1920 1.1875
H 5.0432 1.0558 -2.1358
C 1.4849 0.3289 1.0259
C 4.8025 1.5640 -1.2047

Structure: C[Si](C)(CC(=O)Nc1cc2c(cn1)CCO2)c1cccnc1

41
C15H18N4O3Si
N 0.3994 1.5548 -1.7596
O -0.6670 -1.1728 1.5190
H -1.5463 0.5726 2.5980
H 0.8256 -3.1710 -3.2287
H -1.8316 2.8139 3.5873
H 0.4557 3.1957 0.3010
N 1.6583 2.2084 1.6350
C 1.1597 -3.6588 -2.3123
C -2.6078 3.5617 0.3819
H 3.0800 -0.6900 1.2649
H -2.5997 2.1577 -1.2403
C -1.1227 -1.0754 0.3914
C -2.4455 2.3025 -0.1776
C 1.8346 0.1559 -0.2790
H 2.6413 -3.6132 0.6249
H -2.5017 4.7357 2.1790
O 0.2954 2.7130 -2.1262
H -2.8984 4.3899 -0.2484
Si 0.9628 -2.5372 -0.8367
C -1.8516 1.4040 1.9866
H 3.0540 -1.3446 -1.1079
C -2.0115 2.6738 2.5309
C -2.3848 3.7550 1.7416
H 2.2029 -3.9488 -2.4466
C 1.5855 -3.3513 0.7141
C 2.4654 0.1558 0.9828
H 1.4473 -2.6991 1.5755
C -2.0600 1.2211 0.6192
H -1.2989 -1.8663 -1.6265
C 1.1109 1.3080 -0.5077
O -0.0676 0.5875 -2.3568
H 1.0295 -4.2701 0.9078
H -1.3473 -3.0505 -0.3179
H -2.1060 -0.0133 -1.0102
C 1.0426 2.3035 0.4693
C 2.0205 -0.9976 -1.1997
H 1.8520 -0.7151 -2.2367
N -1.8748 -0.0133 -0.0319
C -0.8709 -2.1268 -0.6582
N 2.3939 1.1173 1.8845
H 0.5768 -4.5722 -2.1859

Structure: C[Si](C)(CC(=O)Nc1ccccc1)Cc1cnncc1[N+](=O)[O-]

40
C17H18N2O2Si
N 3.0816 2.9214 3.1173
C -1.5127 1.7828 -3.5258
H 1.5193 3.0332 0.7400
C 2.1074 -1.7917 3.2011
O -1.0618 -2.4841 -0.9009
C 0.6947 2.3347 0.7006
C -3.3746 -0.1592 -2.0162
H -1.1173 0.3454 2.7676
H -3.3948 -1.0216 -1.3498
H -3.7714 -0.4781 -2.9811
H -1.8433 1.3860 -4.4868
N 0.9890 -1.4784 -0.8336
H 0.4103 -0.6209 -3.1427
H 2.8810 -0.1522 0.3396
C 0.7048 -2.5439 1.3718
H -0.4911 2.1428 -3.6526
C 1.3466 -1.6478 0.5176
C 0.0702 2.0181 -0.5031
H 1.5470 -0.8015 -1.3246
H -1.0252 -1.6377 -3.3734
C 2.7612 -0.9179 2.3373
H 2.3928 -1.8451 4.2416
H -2.2140 -0.2124 0.6225
H 3.5560 -0.2807 2.7001
C 2.0177 2.4593 3.0922
H -0.0874 -3.1672 0.9943
C -0.8107 0.8166 1.8454
C -1.4148 0.5167 0.6316
H -2.1436 2.6384 -3.2824
C 1.0910 -2.6007 2.7080
H 0.5857 -3.2926 3.3674
C 0.2433 1.7089 1.8472
Si -1.6368 0.4699 -2.2086
C -0.5029 -0.9886 -2.6711
C 2.3836 -0.8477 1.0048
H 0.4280 2.5006 -1.4045
H -4.0354 0.6108 -1.6171
O 0.8361 1.9410 3.1041
C -0.9818 1.0975 -0.5696
C -0.2277 -1.7541 -1.4081

Structure: C[Si](C)(CC(=O)Nc1ccccc1)c1ccc(OC#N)cc1

43
C13H22N2O4SSi
H -1.6000 3.3741 2.5765
C 0.3691 -0.1378 2.5009
H -3.0576 1.2554 3.8967
H -3.5556 1.4897 -0.5279
H -4.5586 -1.5192 2.6452
H 5.1281 -1.0561 -2.0889
H 0.8519 -0.0202 3.4724
H 3.6133 -1.6216 -1.3696
C 0.6003 -0.1861 -1.9203
H 1.9621 -2.6809 -4.3078
C -0.7016 2.7577 2.6178
C 2.7551 -1.9409 -4.2432
C -2.3330 0.4564 3.7599
H 1.7911 0.0612 -4.2045
S -0.0834 1.9530 -1.0200
H -0.2271 2.9112 3.5883
Si -1.1253 0.9626 2.3803
C -1.9523 0.6860 0.6874
H -0.0068 3.1028 1.8510
H -2.4523 -0.2882 0.7341
H 0.0893 -1.1870 2.3944
H 1.0985 0.1017 1.7264
N 0.8947 1.0892 -2.0398
H -4.2867 1.1484 1.7067
H -2.5130 2.7148 0.1855
H 3.0778 -1.6933 -5.2515
C 4.0912 -1.3059 -2.3025
H -1.7457 0.3169 4.6666
O -2.5805 -1.9320 3.6327
C 2.2551 -0.6804 -3.5596
C -3.0020 1.7591 0.3765
C -3.0107 -0.8241 3.4438
C -0.9222 0.5881 -0.3889
C 3.9487 -2.3978 -3.3737
N 3.4107 -0.1669 -2.9164
O -3.8787 1.9858 1.4643
H 3.7763 -3.3727 -2.9245
C -0.4254 -0.5311 -0.9925
H -0.7521 -1.5411 -0.8023
O 1.2144 -1.1391 -2.6268
H 3.2052 0.6056 -2.2995
H 4.8531 -2.4627 -3.9739
O -4.2154 -0.6347 2.8267

Structure: C[Si](C)(CC(=O)O)[C@@H](CO)c1cc(O[C@@H]2CCCN2)ns1

43
C13H22N2O4SSi
H -0.0310 4.0725 2.1732
H -0.2441 4.1333 0.4161
O 0.3447 1.9623 4.3206
S 0.7197 1.1498 -1.3359
H 3.3888 -1.9840 -0.8118
C -3.1353 3.2518 1.7606
C -0.6297 0.4549 -0.5177
Si -1.5640 2.3175 1.4133
H -3.2786 4.0544 1.0362
H 1.5205 -5.4720 -1.9162
C -1.2450 1.0820 2.8162
C -0.9782 1.7847 4.0987
C -1.8457 1.2205 -0.1173
O -1.8145 2.2069 4.8587
N 1.5996 -0.2503 -1.4296
H 3.1299 -5.6156 -2.6035
C -0.3563 -0.8667 -0.3082
H -1.0420 2.8120 -2.3252
C 2.7227 -2.7061 -1.2765
H -2.6413 1.3203 -2.1289
H -4.0087 2.5988 1.7269
H 0.4101 2.4582 5.1468
H -2.1399 0.4728 2.9394
H -3.4369 2.3894 -0.9716
N 2.7840 -2.6415 -2.6910
H 0.8238 2.9253 1.1439
H 4.0818 -4.3052 -0.9216
O -1.6915 3.1084 -1.6836
C 2.0678 -3.8072 -3.2087
H -2.5896 0.4830 0.2096
C -0.1128 3.4676 1.2684
H 0.9861 -3.6472 -3.2438
C -2.4722 1.9913 -1.2830
H 2.4882 -1.7485 -3.0572
H -1.0096 -1.5686 0.1857
H 2.5659 -4.4635 -0.0304
C 3.0049 -4.1648 -0.9783
C 2.4107 -4.9119 -2.1915
C 0.9221 -1.2090 -0.8400
H -0.4013 0.4497 2.5413
H 2.4106 -4.0398 -4.2147
H -3.0938 3.6923 2.7576
O 1.3801 -2.4578 -0.7268

Structure: C[Si](C)(CC(=O)O)[C@@H](CO)c1cc(O[C@H]2CCCN2)ns1

35
C10H17F3O3SSi
H -0.4614 3.8752 -0.0105
C 0.2213 -1.1399 1.4372
H 2.0587 -2.7273 -0.0072
O -2.6504 1.6916 -1.0115
Si -0.0543 1.6978 1.0840
H -2.1368 1.3654 2.3888
H -0.4687 -1.0301 2.2781
H 1.7065 3.2242 1.8943
C 1.0143 -2.8242 -0.3080
H -0.9502 -2.7077 0.5586
H 2.3158 2.2083 0.5832
H 1.2334 -0.9939 1.8245
C 0.7676 -1.8729 -1.4558
C 0.0862 -2.5513 0.8725
F 2.1204 -2.5746 -4.5850
H -0.3041 2.5598 -1.2055
H 0.8635 -3.8410 -0.6761
H -0.2558 -1.9623 -1.8236
C -0.7427 2.8516 -0.2508
H 2.1410 1.5433 2.2046
F 0.4682 -1.2666 -4.1299
O -3.0009 3.5396 0.2025
O 1.6919 -2.1860 -2.5091
H -1.0915 -0.2164 -0.0069
H 0.2890 -3.2823 1.6561
C 1.6893 2.2173 1.4753
C -0.0829 -0.0622 0.3958
C -1.1468 1.7775 2.5901
H -3.6152 1.7239 -0.9863
S 1.0759 -0.1448 -0.9955
F 0.2923 -3.3714 -3.7674
C -2.2264 2.7794 -0.3197
H -0.7122 1.2267 3.4246
H -1.2832 2.8135 2.9032
C 1.1483 -2.3403 -3.7242

Structure: C[Si](C)(CC(=O)O)[C@@H]1CCC[C@H](OC(F)(F)F)S1